**Conformers of FC/N=C\Oc1ccccc1, calculated (isolated molecules, atoms numbered as in the SMILES, hydrogens last, ±0.1 kcal/mol)**

conformer	shape	relative energy (kcal/mol)
1	F1-C2-N3-C4 176°; N3-C4-O5-C6 -170°; C4-O5-C6-C7 46°	0.00
2	F1-C2-N3-C4 -62°; N3-C4-O5-C6 170°; C4-O5-C6-C7 -47°	2.18
3	F1-C2-N3-C4 159°; N3-C4-O5-C6 35°; C4-O5-C6-C7 -138°	3.70
4	F1-C2-N3-C4 -35°; N3-C4-O5-C6 -40°; C4-O5-C6-C7 -38°	4.69

19
FC/N=C\Oc1ccccc1 conformer 1, 0.00 kcal/mol
F 2.543 -4.103 -1.150
C 1.996 -2.847 -1.042
N 0.691 -2.966 -0.470
C 0.063 -1.905 -0.230
O 0.562 -0.668 -0.523
C -0.126 0.425 -0.024
C -0.549 0.471 1.297
C -1.207 1.609 1.755
C -1.421 2.687 0.905
C -0.975 2.629 -0.412
C -0.327 1.494 -0.885
H 1.950 -2.419 -2.043
H 2.657 -2.250 -0.412
H -0.931 -1.912 0.203
H -0.352 -0.358 1.962
H -1.538 1.653 2.782
H -1.926 3.570 1.267
H -1.134 3.466 -1.076
H 0.023 1.424 -1.904

19
FC/N=C\Oc1ccccc1 conformer 2, 2.18 kcal/mol
F 3.570 0.325 0.577
C 3.358 1.466 -0.176
N 2.191 2.177 0.276
C 1.083 1.578 0.199
O 0.925 0.337 -0.321
C -0.308 -0.265 -0.146
C -0.933 -0.279 1.093
C -2.159 -0.923 1.222
C -2.739 -1.557 0.130
C -2.088 -1.549 -1.100
C -0.870 -0.898 -1.246
H 3.256 1.159 -1.218
H 4.229 2.100 -0.045
H 0.166 2.056 0.529
H -0.458 0.187 1.945
H -2.652 -0.937 2.183
H -3.689 -2.059 0.238
H -2.532 -2.045 -1.951
H -0.350 -0.874 -2.192

19
FC/N=C\Oc1ccccc1 conformer 3, 3.70 kcal/mol
F -2.664 1.671 1.887
C -1.631 1.270 1.070
N -1.364 2.332 0.157
C -0.280 2.468 -0.465
O 0.843 1.683 -0.472
C 0.738 0.307 -0.376
C 1.644 -0.347 0.446
C 1.624 -1.735 0.507
C 0.704 -2.459 -0.245
C -0.193 -1.788 -1.069
C -0.177 -0.399 -1.146
H -1.956 0.371 0.547
H -0.781 1.041 1.714
H -0.110 3.348 -1.071
H 2.350 0.235 1.021
H 2.327 -2.250 1.146
H 0.689 -3.537 -0.193
H -0.904 -2.344 -1.664
H -0.861 0.131 -1.794

19
FC/N=C\Oc1ccccc1 conformer 4, 4.69 kcal/mol
F 0.392 -0.906 1.996
C -0.981 -1.098 1.961
N -1.390 -2.114 1.051
C -0.835 -2.363 -0.054
O 0.214 -1.771 -0.691
C 0.358 -0.396 -0.676
C -0.738 0.450 -0.758
C -0.528 1.824 -0.814
C 0.762 2.341 -0.801
C 1.849 1.474 -0.735
C 1.653 0.102 -0.671
H -1.446 -0.145 1.702
H -1.274 -1.401 2.962
H -1.175 -3.215 -0.630
H -1.739 0.041 -0.788
H -1.378 2.488 -0.878
H 0.920 3.408 -0.846
H 2.855 1.868 -0.725
H 2.482 -0.587 -0.607